Geometry and vibrations (calculated, isolated molecules, Å, at the energy minimum)

C=CC(F)(F)c1nc(Cl)n[nH]1, C5H4ClF2N3

15
C=CC(F)(F)c1nc(Cl)n[nH]1
C 2.6915 0.0474 -0.6425
C 1.7252 0.0215 0.2679
C 0.5253 -0.8577 0.1491
F 0.5214 -1.7653 1.1656
F 0.5397 -1.5819 -1.0052
C -0.7695 -0.1025 0.1858
N -1.0572 0.8959 0.9962
C -2.3330 1.1812 0.6415
Cl -3.2272 2.4193 1.3797
N -2.8461 0.4420 -0.3248
N -1.8142 -0.3841 -0.6021
H 3.5472 0.6922 -0.5136
H 2.6488 -0.5686 -1.5279
H 1.7376 0.6392 1.1544
H -1.8896 -1.0784 -1.3242

Frequencies (harmonic, cm-1): 34, 66, 124, 129, 246, 285, 294, 302, 400, 412, 511, 530, 574, 601, 652, 718, 742, 776, 977, 991, 1001, 1009, 1024, 1121, 1130, 1164, 1258, 1291, 1317, 1356, 1431, 1460, 1505, 1589, 1704, 3169, 3209, 3265, 3668
Zero-point energy: 60.1 kcal/mol
Entropy at 298.15 K (vibrations below 60 cm^-1 counted as 60): 414.5 J/(mol K)
Rotational constants (GHz): 2.188, 0.514, 0.477

CP(C)CO/C=C/C(F)(F)F, C6H10F3OP

21
CP(C)CO/C=C/C(F)(F)F
C 0.6339 -2.8899 -0.2168
P 0.2967 -1.7829 -1.6391
C 1.9749 -1.0994 -1.9202
C -0.4595 -0.3631 -0.7443
O 0.3466 0.0727 0.3511
C -0.1221 1.1065 1.0668
C -1.2620 1.7741 0.8701
C -1.6420 2.9010 1.7558
F -0.7352 3.1474 2.7084
F -2.8107 2.6709 2.3758
F -1.8049 4.0399 1.0636
H 1.1954 -3.7534 -0.5709
H 1.2002 -2.3882 0.5662
H -0.3079 -3.2507 0.1948
H 2.4299 -0.7423 -0.9978
H 1.9180 -0.2794 -2.6353
H 2.6015 -1.8777 -2.3536
H -1.4454 -0.6635 -0.3776
H -0.5958 0.4617 -1.4499
H 0.5527 1.3657 1.8691
H -1.9642 1.5504 0.0839

Frequencies (harmonic, cm-1): 31, 39, 95, 103, 121, 153, 187, 197, 224, 258, 261, 319, 358, 424, 428, 518, 573, 587, 683, 712, 732, 785, 788, 819, 846, 909, 914, 952, 972, 989, 989, 1138, 1167, 1251, 1260, 1293, 1318, 1327, 1344, 1364, 1381, 1465, 1472, 1473, 1483, 1485, 1716, 3013, 3037, 3039, 3067, 3127, 3127, 3133, 3134, 3220, 3238
Zero-point energy: 98.7 kcal/mol
Entropy at 298.15 K (vibrations below 60 cm^-1 counted as 60): 472.5 J/(mol K)
Rotational constants (GHz): 2.457, 0.318, 0.314

CP(C)CO/C=C\C(F)(F)F, C6H10F3OP

21
CP(C)CO/C=C\C(F)(F)F
C 1.0566 -0.1565 -2.3038
P -0.7641 -0.3750 -2.2724
C -1.2741 1.3112 -1.7613
C -0.9242 -1.2274 -0.6475
O -0.2424 -0.5092 0.3859
C -0.2649 -1.0752 1.6024
C 0.3282 -0.5086 2.6550
C 1.0529 0.7884 2.5604
F 2.0753 0.7519 1.6926
F 0.2618 1.7993 2.1700
F 1.5624 1.1280 3.7518
H 1.3143 0.4902 -3.1417
H 1.4292 0.2839 -1.3803
H 1.5385 -1.1201 -2.4663
H -1.1003 1.9936 -2.5924
H -2.3410 1.3197 -1.5405
H -0.7215 1.6560 -0.8888
H -0.5056 -2.2335 -0.7358
H -1.9855 -1.3121 -0.3989
H -0.7891 -2.0199 1.6919
H 0.2934 -0.9846 3.6196

Frequencies (harmonic, cm-1): 20, 24, 54, 56, 128, 156, 189, 200, 247, 250, 280, 290, 310, 417, 475, 532, 580, 624, 682, 708, 730, 735, 784, 793, 846, 854, 922, 944, 951, 976, 1024, 1124, 1172, 1208, 1257, 1271, 1293, 1319, 1325, 1341, 1461, 1465, 1473, 1474, 1484, 1486, 1719, 3017, 3036, 3038, 3074, 3125, 3126, 3133, 3134, 3165, 3253
Zero-point energy: 98.3 kcal/mol
Entropy at 298.15 K (vibrations below 60 cm^-1 counted as 60): 478.5 J/(mol K)
Rotational constants (GHz): 1.831, 0.459, 0.438